Relaxed molecules, calculated positions (Å). Atoms in the order of the SMILES, hydrogens last

C=C[C@@H](C=O)C[C@H](C=C)SC

| atom | x (Å) | y (Å) | z (Å) |
| --- | --- | --- | --- |
| C1 | 2.273 | -2.321 | 1.996 |
| C2 | 1.083 | -1.832 | 1.655 |
| C3 | 0.787 | -1.179 | 0.332 |
| C4 | -0.225 | -2.067 | -0.375 |
| O5 | -1.391 | -2.107 | -0.058 |
| C6 | 0.248 | 0.241 | 0.515 |
| C7 | 0.427 | 1.092 | -0.735 |
| C8 | -0.061 | 2.503 | -0.613 |
| C9 | -0.795 | 2.987 | 0.390 |
| S10 | -0.273 | 0.325 | -2.239 |
| C11 | -2.035 | 0.403 | -1.886 |
| H12 | 3.117 | -2.267 | 1.322 |
| H13 | 2.434 | -2.783 | 2.959 |
| H14 | 0.245 | -1.902 | 2.340 |
| H15 | 1.704 | -1.160 | -0.263 |
| H16 | 0.175 | -2.746 | -1.144 |
| H17 | 0.777 | 0.727 | 1.337 |
| H18 | -0.804 | 0.178 | 0.799 |
| H19 | 1.492 | 1.121 | -0.983 |
| H20 | 0.200 | 3.150 | -1.443 |
| H21 | -1.116 | 4.019 | 0.388 |
| H22 | -1.090 | 2.379 | 1.233 |
| H23 | -2.329 | 1.425 | -1.655 |
| H24 | -2.304 | -0.268 | -1.074 |
| H25 | -2.537 | 0.081 | -2.795 |

S[C@@H]1CC[C@@H]1c1ccncc1

| atom | x (Å) | y (Å) | z (Å) |
| --- | --- | --- | --- |
| S1 | 1.988 | -0.411 | 1.781 |
| C2 | 1.660 | -1.021 | 0.127 |
| C3 | 2.071 | -0.213 | -1.117 |
| C4 | 0.825 | -0.782 | -1.828 |
| C5 | 0.204 | -1.125 | -0.452 |
| C6 | -0.746 | -0.117 | 0.118 |
| C7 | -1.555 | -0.471 | 1.198 |
| C8 | -2.395 | 0.475 | 1.766 |
| N9 | -2.486 | 1.741 | 1.343 |
| C10 | -1.710 | 2.075 | 0.311 |
| C11 | -0.839 | 1.199 | -0.327 |
| H12 | 1.346 | 0.756 | 1.646 |
| H13 | 2.116 | -2.011 | 0.104 |
| H14 | 1.983 | 0.855 | -0.932 |
| H15 | 3.050 | -0.423 | -1.540 |
| H16 | 0.258 | -0.113 | -2.472 |
| H17 | 1.059 | -1.689 | -2.381 |
| H18 | -0.234 | -2.117 | -0.359 |
| H19 | -1.526 | -1.476 | 1.596 |
| H20 | -3.028 | 0.209 | 2.603 |
| H21 | -1.789 | 3.100 | -0.028 |
| H22 | -0.252 | 1.556 | -1.161 |